Geometry (computed, gas phase, Å, at the energy minimum)

21
C7H13N
H 0.397 -2.676 1.355
C 1.212 -0.615 1.276
H 1.157 -1.374 3.354
H -0.981 -0.846 -0.490
N -1.112 1.214 -0.514
H -0.774 -0.566 2.037
H 2.069 -2.572 0.642
C 1.772 -1.333 2.467
H -2.667 1.668 -1.791
H -1.265 1.913 -3.819
C -1.701 1.165 -1.842
H -0.079 1.039 1.777
H 2.833 -1.263 2.652
H 0.157 1.380 -2.915
H 1.924 -0.084 0.659
C -0.804 1.886 -2.833
C -0.149 0.032 1.367
H -1.877 0.131 -2.167
H -0.623 2.907 -2.503
C -0.804 0.108 0.024
C 1.316 -2.114 1.264
SMILES: CC/N=C/CC1CC1

21
C7H13N
C -0.486 -2.065 -1.602
C -1.009 2.396 0.958
C 1.339 -0.619 0.587
C -1.440 1.012 1.366
H 1.663 -0.714 1.624
H 0.279 0.732 -0.718
H 1.730 1.396 0.016
H 1.593 -2.353 -2.047
C 0.860 0.759 0.203
N 1.403 -1.678 -0.112
H 1.117 -0.663 -1.968
H -1.126 -1.352 -1.082
C 0.972 -1.642 -1.503
H -1.111 2.665 -0.083
H -1.176 3.202 1.655
H 0.522 1.481 2.252
H -1.898 0.888 2.335
C 0.019 1.359 1.301
H -0.625 -3.040 -1.138
H -1.825 0.359 0.597
H -0.804 -2.123 -2.641
SMILES: CC/N=C\CC1CC1

22
C7H12F2S
H -0.193 0.723 1.740
F -2.197 1.908 0.534
C 2.156 -0.415 2.453
H -1.375 -1.450 -1.556
H -0.845 -0.581 -2.984
C -1.575 0.738 0.101
H -1.104 1.591 -1.788
H 0.351 1.636 0.327
C -0.854 -0.553 -1.896
H 1.449 -1.165 2.798
H -2.624 0.699 -1.761
C 0.611 -0.478 0.143
H 1.094 -1.486 -1.675
F -0.040 -1.613 0.655
C 0.579 -0.575 -1.374
C -1.593 0.690 -1.409
H 3.138 -0.640 2.864
H 1.855 0.576 2.778
H 1.137 0.273 -1.777
H -2.147 -0.094 0.514
C -0.161 0.729 0.652
S 2.336 -0.512 0.663
SMILES: CS[C@]1(F)CCC[C@H](F)C1